Binding of pairs of molecules, computed (gas phase, best geometry found, against the relaxed molecules far apart, from a machine-learned potential, ±0.4 kJ/mol):

pair: interaction energy (kJ/mol); closest contact
SCS with CF: -13; H···F 2.42 Å
CC(=O)OCS with c1ccoc1: -15; H···O 2.69 Å
O with BrBr: -16; O···Br 2.78 Å
ClC/N=C/Br with c1ccncc1: -27; H···N 2.33 Å
C=C(C)/C=N/O with N: -37; H···N 1.85 Å
O=CC1=CCC1 with OC=O: -45; O···H 1.73 Å

12
SCS and CF, interaction energy -13 kJ/mol
S -1.27 1.15 -0.77
C 0.16 1.83 0.11
S 0.21 1.50 1.89
H -2.20 1.75 -0.03
H 0.19 2.91 0.00
H 1.03 1.40 -0.37
H 0.39 0.18 1.77
C 0.25 -2.20 -0.55
F 1.13 -1.24 -0.04
H 0.54 -3.17 -0.15
H -0.75 -1.93 -0.24
H 0.33 -2.20 -1.63

21
CC(=O)OCS and c1ccoc1, interaction energy -15 kJ/mol
C -0.98 -1.22 -1.12
C -1.54 -0.18 -0.21
O -1.82 0.95 -0.52
O -1.73 -0.66 1.04
C -2.32 0.25 1.95
S -1.20 1.49 2.62
H -0.92 -0.83 -2.13
H 0.02 -1.50 -0.77
H -1.60 -2.11 -1.09
H -2.65 -0.36 2.79
H -3.16 0.74 1.48
H -1.25 2.29 1.56
C 1.89 0.90 -1.25
C 1.78 0.69 0.16
C 2.27 -0.55 0.39
O 2.68 -1.13 -0.77
C 2.44 -0.23 -1.76
H 1.59 1.77 -1.81
H 1.37 1.36 0.90
H 2.40 -1.14 1.28
H 2.72 -0.53 -2.75

5
O and BrBr, interaction energy -16 kJ/mol
O -1.23 -0.59 -0.44
H -1.54 -1.22 0.21
H -1.90 0.09 -0.48
Br 3.37 1.28 0.59
Br 1.30 0.44 0.12